## Reaction energies, computed (gas phase, 298.15 K, ±0.8 kcal/mol)

reaction	type	heat of reaction (kcal/mol)	Gibbs energy of reaction (kcal/mol)
OCc1cccc2ccc(Br)cc12 + ClCl → OC(Cl)c1cccc2ccc(Br)cc12 + Cl	chlorination of a saturated carbon	-32.0	-31.2
OCc1cccc2ccc(Br)cc12 → O=Cc1cccc2ccc(Br)cc12 + [H][H]	loss of hydrogen from the alcohol	15.1	6.6